Conformers (calculated, gas phase, atoms numbered as in the SMILES, hydrogens last, ±0.004 eV)

C[Si](C)(C)CN(C=O)Cc1ccc([N+](=O)[O-])cc1

conformer	shape	energy above the lowest (eV)
1	C1-Si2-C5-N6 94°; Si2-C5-N6-C7 82°; C5-N6-C7-O8 -4°; C5-N6-C9-C10 69°; N6-C9-C10-C11 -117°	0.000
2	C1-Si2-C5-N6 81°; Si2-C5-N6-C7 96°; C5-N6-C7-O8 1°; C5-N6-C9-C10 -63°; N6-C9-C10-C11 -50°	0.011
3	C1-Si2-C5-N6 -77°; Si2-C5-N6-C7 -86°; C5-N6-C7-O8 175°; C5-N6-C9-C10 -83°; N6-C9-C10-C11 -52°	0.020
4	C1-Si2-C5-N6 -63°; Si2-C5-N6-C7 97°; C5-N6-C7-O8 176°; C5-N6-C9-C10 -79°; N6-C9-C10-C11 110°	0.022

C[Si](C)(C)CN(C=O)Cc1cccs1

conformer	shape	energy above the lowest (eV)
1	C1-Si2-C5-N6 28°; Si2-C5-N6-C7 -81°; C5-N6-C7-O8 3°; C5-N6-C9-C10 -66°; N6-C9-C10-C11 114°	0.000
2	C1-Si2-C5-N6 -17°; Si2-C5-N6-C7 -63°; C5-N6-C7-O8 0°; C5-N6-C9-C10 -71°; N6-C9-C10-C11 88°	0.008
3	C1-Si2-C5-N6 58°; Si2-C5-N6-C7 -93°; C5-N6-C7-O8 3°; C5-N6-C9-C10 70°; N6-C9-C10-C11 27°	0.037
4	C1-Si2-C5-N6 -62°; Si2-C5-N6-C7 93°; C5-N6-C7-O8 -3°; C5-N6-C9-C10 -66°; N6-C9-C10-C11 -41°	0.038
5	C1-Si2-C5-N6 -58°; Si2-C5-N6-C7 -102°; C5-N6-C7-O8 -173°; C5-N6-C9-C10 72°; N6-C9-C10-C11 -110°	0.063

Cc1ccc(CN(C=O)CBr)cc1

conformer	shape	energy above the lowest (eV)
1	C4-C5-C6-N7 -75°; C5-C6-N7-C8 132°; C6-N7-C8-O9 -8°; C6-N7-C10-Br11 -70°	0.000
2	C4-C5-C6-N7 -66°; C5-C6-N7-C8 133°; C6-N7-C8-O9 172°; C6-N7-C10-Br11 -70°	0.018
3	C4-C5-C6-N7 -108°; C5-C6-N7-C8 -95°; C6-N7-C8-O9 -3°; C6-N7-C10-Br11 -84°	0.081
4	C4-C5-C6-N7 70°; C5-C6-N7-C8 -94°; C6-N7-C8-O9 -3°; C6-N7-C10-Br11 -84°	0.084
5	C4-C5-C6-N7 42°; C5-C6-N7-C8 75°; C6-N7-C8-O9 175°; C6-N7-C10-Br11 -74°	0.140

Cc1ccc(CN(C=O)CC#N)cc1

conformer	shape	energy above the lowest (eV)
1	C4-C5-C6-N7 -110°; C5-C6-N7-C8 -121°; C6-N7-C8-O9 179°; C6-N7-C10-C11 57°	0.000
2	C4-C5-C6-N7 -70°; C5-C6-N7-C8 109°; C6-N7-C8-O9 1°; C6-N7-C10-C11 -64°	0.039
3	C4-C5-C6-N7 -70°; C5-C6-N7-C8 111°; C6-N7-C8-O9 0°; C6-N7-C10-C11 -63°	0.039
4	C4-C5-C6-N7 111°; C5-C6-N7-C8 105°; C6-N7-C8-O9 2°; C6-N7-C10-C11 -66°	0.041
5	C4-C5-C6-N7 -114°; C5-C6-N7-C8 -116°; C6-N7-C8-O9 179°; C6-N7-C10-C11 -81°	0.079